Reaction energies, computed (isolated molecules, 298.15 K, ±0.02 eV)

reaction	type	reaction enthalpy (eV)	Gibbs energy of reaction (eV)
C=CC(=C)C=O + Br (hydrogen bromide) -> C=CC(C=O)CBr	addition of hydrogen bromide to the C=C bond	-0.440	-0.015
C=CC(=C)C=O + C (methane) -> C=CC (propene) + C=CC=O (acrolein)	exchange of groups with methane	0.302	0.209
C=CC(=C)C=O + O (water) -> C=CC(=C)C(O)O	hydration of the carbonyl group	-0.187	0.309
C=CC(=C)C=O + NO (hydroxylamine) -> C=CC(=C)C=NO + O (water)	oxime formation	-0.548	-0.488
C=CC(=C)C=O + Cl (hydrogen chloride) -> C=CC(C)(Cl)C=O	addition of hydrogen chloride to the C=C bond	-0.468	-0.018
C=CC(=C)C=O + BrBr (bromine) -> C=CC(Br)(C=O)CBr	addition of bromine to the C=C bond	-0.903	-0.422
C=CC(=C)C=O + [H][H] (hydrogen) -> C=C(C=O)CC	hydrogenation of the C=C bond	-1.289	-0.918
C=CC(=C)C=O + O (water) -> C=CC(C)(O)C=O	addition of water to the C=C bond	-0.409	0.082
C=CC(=C)CC + O (water) -> C=C(CC)C(C)O	addition of water to the C=C bond	-0.362	0.104
C=CC(=C)CC + C=CC=C (1,3-butadiene) -> C=CC1(CC)CC=CCC1	Diels-Alder reaction with 1,3-butadiene	-1.519	-0.873
C=CC(=C)CC + ClCl (chlorine) -> C=CC(=C)CCCl + Cl (hydrogen chloride)	chlorination of a saturated carbon	-1.239	-1.232
C=CC(=C)CC + BrBr (bromine) -> C=C(CC)C(Br)CBr	addition of bromine to the C=C bond	-1.087	-0.620
C=CC(=C)CC + [H][H] (hydrogen) -> C=C(CC)CC	hydrogenation of the C=C bond	-1.164	-0.786
C=CC(=C)CC + Cl (hydrogen chloride) -> C=CC(CC)CCl	addition of hydrogen chloride to the C=C bond	-0.431	-0.006
C=CC(=C)CC + [H][H] (hydrogen) -> C=CC(C)CC	hydrogenation of the C=C bond	-1.109	-0.761
C=CC(=C)CC + BrBr (bromine) -> C=CC(Br)(CC)CBr	addition of bromine to the C=C bond	-1.101	-0.607
C=CC(=C)CC#N + C (methane) -> C=CC(=C)C (isoprene) + CC#N (acetonitrile)	exchange of groups with methane	0.025	-0.028
C=CC(=C)CC#N + O (water) -> C=C(CC#N)C(C)O	addition of water to the C=C bond	-0.380	0.089
C=CC(=C)CC#N + BrBr (bromine) -> C=CC(Br)(CBr)CC#N	addition of bromine to the C=C bond	-1.000	-0.505
C=CC(=C)CC#N + O (water) -> C=CC(CO)CC#N	addition of water to the C=C bond	-0.218	0.237
C=CC(=C)CC#N + C=CC=C (1,3-butadiene) -> C=C(CC#N)C1CC=CCC1	Diels-Alder reaction with 1,3-butadiene	-1.545	-0.921
C=CC(=C)CC#N + Br (hydrogen bromide) -> C=C(CC#N)CCBr	addition of hydrogen bromide to the C=C bond	-0.586	-0.128
C=CC(=C)CC#N + C (methane) -> C#N (hydrogen cyanide) + C=CC(=C)CC	exchange of groups with methane	0.410	0.401
C=CC(=C)CC#N + BrBr (bromine) -> C=C(CC#N)C(Br)CBr	addition of bromine to the C=C bond	-1.085	-0.601
C=CC(=C)CC(C)=O + ClCl (chlorine) -> C=CC(=C)C(Cl)C(C)=O + Cl (hydrogen chloride)	chlorination of a saturated carbon	-1.144	-1.112
C=CC(=C)CC(C)=O + [H][H] (hydrogen) -> C=CC(C)CC(C)=O	hydrogenation of the C=C bond	-1.096	-0.751
C=CC(=C)CC(C)=O + O (water) -> C=CC(=C)CC(C)(O)O	hydration of the carbonyl group	-0.223	0.309
C=CC(=C)CC(C)=O + Cl (hydrogen chloride) -> C=CC(C)(Cl)CC(C)=O	addition of hydrogen chloride to the C=C bond	-0.509	-0.046
C=CC(=C)CC(C)=O + [H][H] (hydrogen) -> C=C(CC)CC(C)=O	hydrogenation of the C=C bond	-1.147	-0.797
C=CC(=C)CC(C)=O + C (methane) -> C=CC(=C)CC + CC=O (acetaldehyde)	exchange of groups with methane	0.425	0.344
C=CC(=C)CC(C)=O + CO (methanol) -> C=CC(=C)CC(C)(O)OC	addition of methanol to the carbonyl group	-0.296	0.296
C=CC(=C)CC(C)=O + O (water) -> C=CC(CO)CC(C)=O	addition of water to the C=C bond	-0.210	0.266